**Calculated proton affinities (gas phase, 298.15 K, ±0.5 kcal/mol)**

**N#CCNC1CCCCC1**

ion formed: atom; proton affinity (kcal/mol)
- N#CC[NH2+]C1CCCCC1: N; 214.2
- [NH+]#CCNC1CCCCC1: N; 191.8

**C=CCC1CN1**

- C=CCC1C[NH2+]1: N; 223.9